Enthalpies of isomers (calculated, gas phase, 298.15 K)

**C4H8F3NO3 (±2 kJ/mol)**

| isomer | relative enthalpy (kJ/mol) |
| --- | --- |
| N[C@H](O)[C@@H](O)COC(F)(F)F | 0 |
| CO[C@](O)(CN)OC(F)(F)F | 6 |

**C7H10F2O2 (±0.9 kJ/mol)**

| isomer | relative enthalpy (kJ/mol) |
| --- | --- |
| CC/C=C/C(=O)OCC(F)F | 0 |
| CC/C=C\C(=O)OCC(F)F | 9 |

**C14H23N5O5 (±1.4 kJ/mol)**

| isomer | relative enthalpy (kJ/mol) |
| --- | --- |
| C=COC[C@H]([C@@H](CO)OC(=O)C1CCCC1)n1nnnc1CNO | 0 |
| C=COC[C@H]([C@H](CO)OC(=O)C1CCCC1)n1nnnc1CNO | 6 |